Vibrations of CP(C)N(C(=O)O)c1ccc(F)cc1, C9H11FNO2P, calculated (isolated molecules, harmonic)

Frequencies (harmonic, cm-1): 27, 41, 66, 85, 121, 176, 186, 190, 204, 219, 253, 304, 362, 378, 399, 427, 446, 459, 536, 562, 594, 646, 673, 699, 722, 733, 788, 820, 833, 836, 850, 877, 910, 948, 968, 971, 978, 1033, 1046, 1109, 1171, 1208, 1259, 1300, 1308, 1310, 1317, 1324, 1418, 1446, 1455, 1467, 1476, 1489, 1551, 1647, 1658, 1775, 3037, 3038, 3119, 3121, 3150, 3154, 3198, 3200, 3220, 3221, 3800
Zero-point energy: 498 kJ/mol
Entropy at 298.15 K (vibrations below 60 cm^-1 counted as 60): 498.6 J/(mol K)
Rotational constants (GHz): 1.196, 0.356, 0.323